Tautomers (computed, isolated molecules, 298.15 K, machine-learned potential, ±2 kJ/mol)

tautomer A: tautomer B; ΔH (A to B) (kJ/mol); ΔG (A to B) (kJ/mol); B at equilibrium (%)
CS(=O)(=O)C1CCC(=O)CC1: CS(=O)(=O)C1CC=C(O)CC1; 34; 35; <1